Conformers (calculated, isolated molecules, atoms numbered as in the SMILES, hydrogens last, from a machine-learned potential, ±0.4 kJ/mol):

CCn1ncc([Si](C)(C)C)n1:

conformer,shape,relative energy (kJ/mol)
1,C1-C2-N3-N4 -85°; C5-C6-Si7-C8 -119°,0.00
2,C1-C2-N3-N4 -74°; C5-C6-Si7-C8 128°,0.25

CC(C)(C)[C@@]1(Cc2cnnnc2)CC[C@@H]2CCCC[C@H]21:

conformer,shape,relative energy (kJ/mol)
1,C1-C2-C5-C6 -69°; C2-C5-C6-C7 166°; C5-C6-C7-C8 -89°; C14 on C15 equatorial; C5 on C20 equatorial,0.00
2,C1-C2-C5-C6 -177°; C2-C5-C6-C7 -70°; C5-C6-C7-C8 115°; C14 on C15 equatorial; C5 on C20 equatorial,10.97

CC(C)(C)[C@@]1(Cc2cnnnc2)CC[C@H]2CCCC[C@@H]21:

conformer,shape,relative energy (kJ/mol)
1,C1-C2-C5-C6 -48°; C2-C5-C6-C7 -175°; C5-C6-C7-C8 110°; C14 on C15 equatorial; C5 on C20 equatorial,0.00
2,C1-C2-C5-C6 159°; C2-C5-C6-C7 69°; C5-C6-C7-C8 77°; C14 on C15 equatorial; C5 on C20 equatorial,0.48
3,C1-C2-C5-C6 68°; C2-C5-C6-C7 112°; C5-C6-C7-C8 97°; C14 on C15 equatorial; C5 on C20 equatorial,8.07
4,C1-C2-C5-C6 75°; C2-C5-C6-C7 -45°; C5-C6-C7-C8 108°; C14 on C15 equatorial; C5 on C20 equatorial,11.32
5,C1-C2-C5-C6 -46°; C2-C5-C6-C7 -63°; C5-C6-C7-C8 79°; C14 on C15 equatorial; C5 on C20 equatorial,11.57

CC(C)(C)[C@@]1(Cc2cnnnc2)CC[C@H]2CCCC[C@H]21:

conformer,shape,relative energy (kJ/mol)
1,C1-C2-C5-C6 79°; C2-C5-C6-C7 -68°; C5-C6-C7-C8 110°,0.00
2,C1-C2-C5-C6 61°; C2-C5-C6-C7 -175°; C5-C6-C7-C8 93°,2.01
3,C1-C2-C5-C6 -49°; C2-C5-C6-C7 74°; C5-C6-C7-C8 -122°,4.57
4,C1-C2-C5-C6 -70°; C2-C5-C6-C7 166°; C5-C6-C7-C8 -88°,8.56
5,C1-C2-C5-C6 -74°; C2-C5-C6-C7 162°; C5-C6-C7-C8 93°,9.44

C=C[C@@H](N)S/C=C/c1ccc(C)cc1:

conformer,shape,relative energy (kJ/mol)
1,C1-C2-C3-N4 5°; C2-C3-N4-H19 -179°; C2-C3-S5-C6 168°; C3-S5-C6-C7 138°; C6-C7-C8-C9 -15°,0.00
2,C1-C2-C3-N4 -9°; C2-C3-N4-H19 -61°; C2-C3-S5-C6 -61°; C3-S5-C6-C7 154°; C6-C7-C8-C9 170°,2.64
3,C1-C2-C3-N4 131°; C2-C3-N4-H19 177°; C2-C3-S5-C6 63°; C3-S5-C6-C7 141°; C6-C7-C8-C9 -13°,2.75
4,C1-C2-C3-N4 2°; C2-C3-N4-H19 180°; C2-C3-S5-C6 -56°; C3-S5-C6-C7 165°; C6-C7-C8-C9 -7°,3.51
5,C1-C2-C3-N4 -144°; C2-C3-N4-H19 -178°; C2-C3-S5-C6 -67°; C3-S5-C6-C7 -141°; C6-C7-C8-C9 -166°,3.64

C=C[C@@H](N)S/C=C\c1ccc(C)cc1:

conformer,shape,relative energy (kJ/mol)
1,C1-C2-C3-N4 2°; C2-C3-N4-H19 64°; C2-C3-S5-C6 -63°; C3-S5-C6-C7 -156°; C6-C7-C8-C9 155°,0.00
2,C1-C2-C3-N4 5°; C2-C3-N4-H19 64°; C2-C3-S5-C6 167°; C3-S5-C6-C7 157°; C6-C7-C8-C9 -158°,1.54
3,C1-C2-C3-N4 4°; C2-C3-N4-H19 64°; C2-C3-S5-C6 168°; C3-S5-C6-C7 154°; C6-C7-C8-C9 24°,1.66
4,C1-C2-C3-N4 -4°; C2-C3-N4-H19 -60°; C2-C3-S5-C6 168°; C3-S5-C6-C7 -161°; C6-C7-C8-C9 155°,6.56
5,C1-C2-C3-N4 122°; C2-C3-N4-H19 -176°; C2-C3-S5-C6 -67°; C3-S5-C6-C7 162°; C6-C7-C8-C9 -159°,6.96